# Bonds broken and formed, computed (isolated molecules, 298.15 K, bond dissociation enthalpies in kJ/mol, ±2 kJ/mol)

CSc1csc(CN)n1 + ClCl -> CSc1csc(CCl)n1 + NCl
Broken: C-N in CSc1csc(CN)n1 298.4, Cl-Cl in ClCl 242.0
Formed: C-Cl in CSc1csc(CCl)n1 282.4, N-Cl in NCl 256.4
ΔH = 540.4 - 538.8 = 1.6 kJ/mol

CC(=O)Nc1cc(C(=O)O)on1 + ClCl -> O=C(O)Cl + CC(=O)Nc1cc(Cl)on1
Broken: C-C in CC(=O)Nc1cc(C(=O)O)on1 453.1, Cl-Cl in ClCl 242.0
Formed: C-Cl in O=C(O)Cl 352.0, C-Cl in CC(=O)Nc1cc(Cl)on1 416.7
ΔH = 695.1 - 768.7 = -73.6 kJ/mol